Enthalpies of homolysis, calculated (isolated molecules, 298.15 K, some bonds left out, ±0.5 kcal/mol)

**CCC=NCC(C)(C)C**

| bond | radicals formed | enthalpy of homolysis (kcal/mol) |
| --- | --- | --- |
| C-C | [CH3] (methyl radical) + [CH2]C=NCC(C)(C)C | 78.8 |
| C-C | [CH2]C (ethyl radical) + [CH]=NCC(C)(C)C | 89.8 |
| C-N | CCC=[N] + [CH2]C(C)(C)C | 76.6 |
| C-C | [CH2]N=CCC + C[C](C)C (tert-butyl radical) | 76.8 |
| C-C | CCC=NC[C](C)C + [CH3] (methyl radical) | 88.7 |
| C-H | [CH2]CC=NCC(C)(C)C + [H] (hydrogen atom) | 101.7 |
| C-H | C[CH]C=NCC(C)(C)C + [H] (hydrogen atom) | 87.1 |
| C-H | CC[C]=NCC(C)(C)C + [H] (hydrogen atom) | 96.7 |
| C-H | CCC=N[CH]C(C)(C)C + [H] (hydrogen atom) | 87.8 |
| C-H | [CH2]C(C)(C)CN=CCC + [H] (hydrogen atom) | 102.4 |

**C#CCCC(=S)OC**

| bond | radicals formed | enthalpy of homolysis (kcal/mol) |
| --- | --- | --- |
| C-C | [C]#C + [CH2]CC(=S)OC | 125.3 |
| C-C | C#C[CH2] + [CH2]C(=S)OC | 67.7 |
| C-C | C#CC[CH2] + CO[C]=S | 90.1 |
| C-O | C#CCC[C]=S + C[O] (methoxy radical) | 95.9 |
| C-O | C#CCCC([O])=S + [CH3] (methyl radical) | 62.6 |
| C-H | [C]#CCCC(=S)OC + [H] (hydrogen atom) | 133.3 |
| C-H | C#C[CH]CC(=S)OC + [H] (hydrogen atom) | 89.6 |
| C-H | C#CC[CH]C(=S)OC + [H] (hydrogen atom) | 88.3 |
| C-H | C#CCCC(=S)O[CH2] + [H] (hydrogen atom) | 99.6 |

**COC(=O)C=[O+][O-]**

| bond | radicals formed | enthalpy of homolysis (kcal/mol) |
| --- | --- | --- |
| C-O | [CH3] (methyl radical) + [O]C(=O)C=[O+][O-] | 83.7 |
| C-O | C[O] (methoxy radical) + O=[C]C=[O+][O-] | 80.2 |
| C-H | [CH2]OC(=O)C=[O+][O-] + [H] (hydrogen atom) | 99.8 |

**COC(C)C[N+](=O)[O-]**

| bond | radicals formed | enthalpy of homolysis (kcal/mol) |
| --- | --- | --- |
| C-O | [CH3] (methyl radical) + CC([O])C[N+](=O)[O-] | 85.2 |
| C-O | C[O] (methoxy radical) + C[CH]C[N+](=O)[O-] | 85.6 |
| C-C | CO[CH]C[N+](=O)[O-] + [CH3] (methyl radical) | 85.3 |
| C-C | C[CH]OC + [CH2][N+](=O)[O-] | 86.3 |
| C-H | [CH2]OC(C)C[N+](=O)[O-] + [H] (hydrogen atom) | 96.4 |
| C-H | CO[C](C)C[N+](=O)[O-] + [H] (hydrogen atom) | 93.4 |
| C-H | [CH2]C(C[N+](=O)[O-])OC + [H] (hydrogen atom) | 102.3 |
| C-H | COC(C)[CH][N+](=O)[O-] + [H] (hydrogen atom) | 98.0 |
| C-N | [CH2]C(C)OC + O=[N+][O-] | 62.7 |

**CCCCCCC=O**

| bond | radicals formed | enthalpy of homolysis (kcal/mol) |
| --- | --- | --- |
| C-C | [CH3] (methyl radical) + [CH2]CCCCC=O | 88.9 |
| C-C | [CH2]C (ethyl radical) + [CH2]CCCC=O | 88.0 |
| C-C | [CH2]CC + [CH2]CCC=O | 88.3 |
| C-C | [CH2]CCC + [CH2]CC=O | 88.2 |
| C-C | [CH2]CCCC + [CH2]C=O | 82.0 |
| C-C | [CH2]CCCCC + [CH]=O (formyl radical) | 83.1 |
| C-H | [CH2]CCCCCC=O + [H] (hydrogen atom) | 100.8 |
| C-H | C[CH]CCCCC=O + [H] (hydrogen atom) | 97.9 |
| C-H | CC[CH]CCCC=O + [H] (hydrogen atom) | 98.7 |
| C-H | CCC[CH]CCC=O + [H] (hydrogen atom) | 98.7 |
| C-H | CCCC[CH]CC=O + [H] (hydrogen atom) | 98.8 |
| C-H | CCCCC[CH]C=O + [H] (hydrogen atom) | 90.5 |
| C-H | CCCCCC[C]=O + [H] (hydrogen atom) | 88.5 |

**COCN1CC1B(O)O**

| bond | radicals formed | enthalpy of homolysis (kcal/mol) |
| --- | --- | --- |
| C-O | [CH3] (methyl radical) + [O]CN1CC1B(O)O | 82.3 |
| C-O | C[O] (methoxy radical) + [CH2]N1CC1B(O)O | 84.9 |
| C-N | [CH2]OC + OB(O)C1C[N]1 | 80.1 |
| C-B | COCN1[CH]C1 + O[B]O | 111.6 |
| B-O | COCN1CC1[B]O + [OH] (hydroxyl radical) | 150.8 |
| C-H | [CH2]OCN1CC1B(O)O + [H] (hydrogen atom) | 97.1 |
| C-H | CO[CH]N1CC1B(O)O + [H] (hydrogen atom) | 94.4 |
| C-H | COCN1[CH]C1B(O)O + [H] (hydrogen atom) | 104.8 |
| C-H | COCN1C[C]1B(O)O + [H] (hydrogen atom) | 97.0 |
| O-H | COCN1CC1B([O])O + [H] (hydrogen atom) | 115.9 |

**CC(C)(C)CC(C)(C)N**

| bond | radicals formed | enthalpy of homolysis (kcal/mol) |
| --- | --- | --- |
| C-C | [CH3] (methyl radical) + C[C](C)CC(C)(C)N | 81.9 |
| C-C | C[C](C)C (tert-butyl radical) + [CH2]C(C)(C)N | 80.8 |
| C-C | [CH2]C(C)(C)C + C[C](C)N | 76.4 |
| C-C | C[C](N)CC(C)(C)C + [CH3] (methyl radical) | 77.3 |
| C-N | C[C](C)CC(C)(C)C + [NH2] (amino radical) | 80.6 |
| C-H | [CH2]C(C)(C)CC(C)(C)N + [H] (hydrogen atom) | 100.8 |
| C-H | CC(C)(C)[CH]C(C)(C)N + [H] (hydrogen atom) | 97.8 |
| C-H | [CH2]C(C)(N)CC(C)(C)C + [H] (hydrogen atom) | 102.7 |
| N-H | CC(C)(C)CC(C)(C)[NH] + [H] (hydrogen atom) | 99.2 |

**CC(=O)C(C)N**

| bond | radicals formed | enthalpy of homolysis (kcal/mol) |
| --- | --- | --- |
| C-C | [CH3] (methyl radical) + CC(N)[C]=O | 83.5 |
| C-C | C[C]=O (acetyl radical) + C[CH]N | 76.1 |
| C-N | C[CH]C(C)=O + [NH2] (amino radical) | 77.5 |
| C-H | [CH2]C(=O)C(C)N + [H] (hydrogen atom) | 96.0 |
| C-H | C[C](N)C(C)=O + [H] (hydrogen atom) | 75.1 |
| C-H | [CH2]C(N)C(C)=O + [H] (hydrogen atom) | 101.4 |
| N-H | CC(=O)C(C)[NH] + [H] (hydrogen atom) | 100.8 |